Electron affinities of radicals, computed (isolated molecules, 298.15 K, ±0.8 kcal/mol)

radical: anion, electron affinity (kcal/mol)
O=C(NC12[N]CCCC1CN2)c1ccnc(Oc2ccon2)c1: O=C(NC12[N-]CCCC1CN2)c1ccnc(Oc2ccon2)c1, 42.7
O=C(NC12[N]CC1CCCN2)c1ccnc(Oc2ccon2)c1: O=C(NC12[N-]CC1CCCN2)c1ccnc(Oc2ccon2)c1, 44.8
O=C([N]C12NCCCC1CN2)c1ccnc(Oc2ccon2)c1: O=C([N-]C12NCCCC1CN2)c1ccnc(Oc2ccon2)c1, 81.6